# Calculated bonds broken and formed (gas phase, 298.15 K, bond dissociation enthalpies in kcal/mol, from a machine-learned potential, ±0.6 kcal/mol)

COC(=O)c1cccnc1N=[N+]=[N-] + N (ammonia) -> [N-]=[N+]=Nc1ncccc1C(N)=O + CO (methanol); broken C-O in COC(=O)c1cccnc1N=[N+]=[N-] 98.6, N-H in N (ammonia) 107.2; formed C-N in [N-]=[N+]=Nc1ncccc1C(N)=O 101.6, O-H in CO (methanol) 104.7; ΔH 205.8 - 206.3 = -0.5 kcal/mol

FC(F)(F)c1ccc(-c2ccncc2)s1 + C (methane) -> Cc1ccncc1 + FC(F)(F)c1cccs1 (2-trifluoromethylthiophene); broken C-C in FC(F)(F)c1ccc(-c2ccncc2)s1 122.7, C-H in C (methane) 104.7; formed C-C in Cc1ccncc1 103.3, C-H in FC(F)(F)c1cccs1 (2-trifluoromethylthiophene) 118.1; ΔH 227.4 - 221.4 = 6.0 kcal/mol